**Deprotonation enthalpies of CC(N=O)S(C)(=O)=O, computed (gas phase, 298.15 K, ±0.5 kcal/mol)**

ion formed              atom  deprotonation enthalpy (kcal/mol)
C[C-](N=O)S(C)(=O)=O    C     325.2
[CH2-]S(=O)(=O)C(C)N=O  C     355.4